Proton affinities (calculated, gas phase, 298.15 K, machine-learned potential, ±0.02 eV)

O=C(NCCl)NCC(F)(F)F

ion formed	atom	proton affinity (eV)
[OH+]=C(NCCl)NCC(F)(F)F	O	8.911

CCC#CCC(=O)OC

ion formed	atom	proton affinity (eV)
CCC#CCC(=[OH+])OC	O	8.863
CCC#CCC(=O)[OH+]C	O	7.702

CP(C)C=C(C1CC1)C(F)(F)F

ion formed	atom	proton affinity (eV)
C[PH+](C)C=C(C1CC1)C(F)(F)F	P	9.767

CC(C)(O)CCO

ion formed	atom	proton affinity (eV)
CC(C)([OH2+])CCO	O	9.090